Geometry and vibrations (calculated, gas phase, Å, at the energy minimum)

O/C=C\c1ccncc1, C7H7NO:

16
O/C=C\c1ccncc1 C7H7NO
C -2.075 1.231 -0.194
H -0.672 1.963 1.252
O 1.843 -2.025 0.818
H 3.109 -0.658 1.585
C -0.849 1.256 0.454
H -1.665 -1.123 -2.378
C 1.445 0.353 0.761
N -2.381 0.388 -1.185
C -1.420 -0.458 -1.560
C 2.166 -0.735 1.065
H -2.856 1.921 0.098
C -0.159 -0.513 -0.976
H 1.830 1.302 1.107
H 0.952 -2.065 0.456
H 0.583 -1.189 -1.379
C 0.149 0.354 0.076

Harmonic vibrations (cm^-1): 65, 137, 192, 290, 382, 422, 479, 515, 593, 675, 717, 755, 764, 826, 874, 895, 963, 986, 1005, 1010, 1063, 1091, 1110, 1220, 1232, 1246, 1269, 1358, 1372, 1438, 1451, 1532, 1592, 1645, 1697, 3169, 3174, 3186, 3195, 3198, 3223, 3781
Zero-point energy: 79.8 kcal/mol
Entropy at 298.15 K (vibrations below 60 cm^-1 counted as 60): 359.9 J/(mol K)
Rotational constants (GHz): 4.047, 1.104, 0.912

Nc1ncccc1B(O)O, C5H7BN2O2:

17
Nc1ncccc1B(O)O C5H7BN2O2
H -2.398 -0.181 0.125
H -2.464 2.302 -0.229
C -0.263 -0.275 0.084
H -0.306 3.501 -0.517
C 0.887 0.529 -0.024
H 2.870 0.669 -0.014
O 0.886 -2.560 -0.209
N 2.166 -0.054 0.048
O -1.354 -2.499 0.489
B -0.219 -1.838 0.130
C -1.485 0.392 0.031
C -1.528 1.767 -0.171
H 2.301 -0.595 0.890
H -1.239 -3.450 0.438
C -0.325 2.436 -0.327
N 0.870 1.842 -0.241
H 1.602 -1.986 -0.506

Harmonic vibrations (cm^-1): 83, 121, 183, 223, 306, 346, 370, 421, 477, 524, 547, 568, 594, 677, 707, 740, 801, 817, 855, 898, 985, 1003, 1018, 1055, 1087, 1097, 1156, 1169, 1254, 1301, 1333, 1394, 1416, 1483, 1496, 1621, 1630, 1655, 3179, 3193, 3216, 3522, 3619, 3743, 3860
Zero-point energy: 82.5 kcal/mol
Entropy at 298.15 K (vibrations below 60 cm^-1 counted as 60): 380.8 J/(mol K)
Rotational constants (GHz): 2.295, 1.136, 0.772